Calculated geometry (gas phase, Å, at the energy minimum):

C[C@@H](n1nnc2cc(OC(F)(F)F)c(N)nc21)S(N)(=O)=O, C8H9F3N6O3S:

30
C8H9F3N6O3S
O -2.68 -3.05 -2.04
C -3.65 -0.71 -0.26
N -1.29 -0.43 0.37
N 0.20 0.97 -0.91
F 4.53 1.19 1.59
C 2.01 1.76 0.49
O -0.40 -2.74 -1.09
F 4.47 1.14 -0.56
C 0.40 0.38 1.46
C 1.31 1.68 -0.76
H -3.86 0.36 -0.22
H 2.69 2.75 -1.81
O 3.14 2.58 0.51
C -2.20 -0.92 -0.63
H 1.36 2.17 -2.71
H -4.29 -1.16 -1.02
H 2.10 1.21 2.56
C -0.20 0.35 0.20
C 1.57 1.13 1.62
H -1.93 -0.41 -1.56
N -0.34 -0.40 2.32
H -1.80 -3.21 1.18
N -2.25 -3.52 0.32
C 4.34 1.94 0.51
H -3.25 -3.62 0.41
H -3.86 -1.14 0.71
N -1.34 -0.88 1.66
S -1.81 -2.66 -0.98
F 5.28 2.86 0.46
N 1.76 2.40 -1.82

Rotational constants (GHz): 0.701, 0.138, 0.134

C[C@@]1(B(O)O)[C@@H](C(=O)OCO[C@@H]2CCCSC2)O[C@H](N)[C@@H]1C(=O)O, C13H22BNO8S:

46
C13H22BNO8S
C -4.25 0.23 -2.33
C 1.37 -2.07 0.22
H -3.27 -0.19 0.67
H -2.70 2.66 -2.54
O -4.86 0.46 -1.15
H -3.35 1.41 -4.50
C 3.89 -1.81 2.80
O -0.68 0.80 -2.87
H 3.89 -1.41 4.92
H -2.64 3.45 0.71
H 2.85 0.59 0.53
H 3.78 -1.60 0.65
O 1.93 -1.97 1.46
O 0.81 -0.79 -0.15
H -5.80 0.60 -1.36
H 5.40 0.28 4.21
C -0.61 0.56 -1.48
C 3.60 -0.91 4.00
H 3.91 1.16 4.56
C 3.00 0.21 1.54
C 0.03 -0.80 -1.24
O -2.44 2.52 0.64
S 4.44 1.06 2.20
C 3.20 -1.31 1.53
H -1.82 -0.37 -4.10
H 0.57 -2.80 0.25
H -2.68 -1.12 -2.11
H -1.82 2.00 -4.65
C -2.77 -0.03 -2.17
N -2.50 1.64 -3.99
C -2.07 0.58 -0.94
C 4.36 0.41 3.91
H 2.53 -0.73 4.07
H -1.59 0.09 1.11
H 0.02 1.32 -1.03
C -1.95 0.44 -3.38
O -4.85 0.19 -3.37
H 3.54 -2.82 2.98
H -2.03 -1.31 0.12
H 2.11 -2.33 -0.55
C -2.25 -0.26 0.32
O -2.77 3.01 -1.63
B -2.46 2.11 -0.67
H 4.96 -1.85 2.63
O -0.16 -1.78 -1.92
H 2.11 0.46 2.11

Rotational constants (GHz): 0.475, 0.096, 0.092